**Bond dissociation enthalpies, calculated (gas phase, 298.15 K, from a machine-learned potential, ±0.018 eV)**

C=C(C)CC#N

bond: radicals formed; bond dissociation enthalpy (eV)
C-C: C=[C]CC#N + [CH3]; 4.413
C-C: C=[C]C + [CH2]C#N; 3.987
C-C: [CH2]C(=C)C + [C]#N; 4.667
C-H: [CH]=C(C)CC#N + [H]; 4.893
C-H: [CH2]C(=C)CC#N + [H]; 3.878
C-H: C=C(C)[CH]C#N + [H]; 3.555

C=C(C)CC(C)=O

C-C: C=[C]CC(C)=O + [CH3]; 4.335
C-C: C=[C]C + [CH2]C(C)=O; 4.016
C-C: [CH2]C(=C)C + C[C]=O; 3.042
C-C: C=C(C)C[C]=O + [CH3]; 3.652
C-H: [CH]=C(C)CC(C)=O + [H]; 4.856
C-H: [CH2]C(=C)CC(C)=O + [H]; 3.847
C-H: C=C(C)[CH]C(C)=O + [H]; 3.637
C-H: [CH2]C(=O)CC(=C)C + [H]; 4.167

C=C(C)CCl

C-C: C=[C]CCl + [CH3]; 4.326
C-C: C=[C]C + [CH2]Cl; 4.213
C-Cl: [CH2]C(=C)C + [Cl]; 3.092
C-H: [CH]=C(C)CCl + [H]; 4.874
C-H: [CH2]C(=C)CCl + [H]; 3.890
C-H: C=C(C)[CH]Cl + [H]; 3.705

C=C(C)COC

C-C: C=[C]COC + [CH3]; 4.381
C-C: C=[C]C + [CH2]OC; 4.122
C-O: [CH2]C(=C)C + C[O]; 3.132
C-O: C=C(C)C[O] + [CH3]; 3.634
C-H: [CH]=C(C)COC + [H]; 4.850
C-H: [CH2]C(=C)COC + [H]; 3.863
C-H: C=C(C)[CH]OC + [H]; 3.578
C-H: [CH2]OCC(=C)C + [H]; 4.167

C=C(C)Cc1ccccc1

C-C: C=[C]Cc1ccccc1 + [CH3]; 4.322
C-C: C=[C]C + [CH2]c1ccccc1; 3.764
C-C: [CH2]C(=C)C + [c]1ccccc1; 3.903
C-H: [CH]=C(C)Cc1ccccc1 + [H]; 4.861
C-H: [CH2]C(=C)Cc1ccccc1 + [H]; 3.882
C-H: C=C(C)[CH]c1ccccc1 + [H]; 3.623
C-H: C=C(C)Cc1[c]cccc1 + [H]; 4.883
C-H: C=C(C)Cc1c[c]ccc1 + [H]; 4.875
C-H: C=C(C)Cc1cc[c]cc1 + [H]; 4.894

C=C(C)F

C-C: C=[C]F + [CH3]; 4.619
C-F: C=[C]C + [F]; 5.412
C-H: [CH]=C(C)F + [H]; 4.998
C-H: [CH2]C(=C)F + [H]; 3.875

C=C(C)N

C-C: C=[C]N + [CH3]; 4.313
C-N: C=[C]C + [NH2]; 4.382
C-H: [CH]=C(C)N + [H]; 4.924
C-H: [CH2]C(=C)N + [H]; 3.890
N-H: C=C(C)[NH] + [H]; 3.883

C=C(C)N(C)C

C-C: C=[C]N(C)C + [CH3]; 4.212
C-N: C=[C]C + C[N]C; 3.998
C-N: C=C(C)[N]C + [CH3]; 2.991
C-H: [CH]=C(C)N(C)C + [H]; 4.881
C-H: [CH2]C(=C)N(C)C + [H]; 3.947
C-H: [CH2]N(C)C(=C)C + [H]; 3.998